**Calculated bond dissociation enthalpies of CS(=O)(=O)c1ccnc(CN)n1 (gas phase, 298.15 K, from a machine-learned potential, ±0.5 kcal/mol)**

| bond | radicals formed | bond dissociation enthalpy (kcal/mol) |
| --- | --- | --- |
| C-H | CS(=O)(=O)c1[c]cnc(CN)n1 + [H] | 117.3 |
| C-H | CS(=O)(=O)c1c[c]nc(CN)n1 + [H] | 107.0 |
| C-H | [CH2]S(=O)(=O)c1ccnc(CN)n1 + [H] | 104.8 |
| N-H | CS(=O)(=O)c1ccnc(C[NH])n1 + [H] | 100.4 |
| C-C | CS(=O)(=O)c1ccn[c]n1 + [CH2]N | 96.1 |
| C-N | [CH2]c1nccc(S(C)(=O)=O)n1 + [NH2] | 76.1 |
| C-H | CS(=O)(=O)c1ccnc([CH]N)n1 + [H] | 74.7 |
| C-S | C[S](=O)=O + NCc1n[c]ccn1 | 73.9 |
| C-S | [CH3] + NCc1nccc([S](=O)=O)n1 | 73.5 |